Computed positions (Å), displacements from the relaxed shape (Å), forces (eV/Å, ±0.009) and work on the way back, half of force times distance (eV), distorted molecules. Atoms in the order of the SMILES, hydrogens last

**CCC[C@H](O)[C@H](O)[C@H]1CO1**

Positions:
C1 1.525 2.853 1.324
C2 0.225 2.186 0.931
C3 0.436 0.946 0.089
C4 -0.834 0.224 -0.338
O5 -1.473 -0.207 0.850
C6 -0.620 -0.898 -1.312
O7 -1.904 -1.458 -1.548
C8 0.358 -1.927 -0.809
C9 -0.064 -3.008 0.036
O10 0.124 -3.271 -1.351
H11 2.085 3.150 0.465
H12 1.288 3.776 1.924
H13 2.132 2.193 1.931
H14 -0.395 2.893 0.280
H15 -0.371 1.915 1.820
H16 1.041 0.251 0.694
H17 1.009 1.199 -0.798
H18 -1.449 0.969 -0.816
H19 -2.255 -0.710 0.521
H20 -0.201 -0.450 -2.272
H21 -1.695 -2.351 -1.882
H22 1.396 -1.673 -0.800
H23 -1.102 -3.048 0.392
H24 0.660 -3.506 0.724

Displacements:
C1 0.011 -0.012 -0.003
C2 0.010 -0.001 0.013
C3 -0.022 0.015 -0.006
C4 -0.004 -0.032 -0.007
O5 0.015 0.003 0.016
C6 -0.008 -0.006 -0.003
O7 -0.021 0.012 -0.006
C8 0.000 0.011 0.005
C9 0.001 0.020 -0.019
O10 -0.008 -0.023 0.003
H11 -0.013 -0.005 0.012
H12 -0.039 0.014 0.008
H13 0.002 -0.002 0.002
H14 0.002 0.011 -0.057
H15 -0.005 -0.007 0.019
H16 -0.009 0.029 0.015
H17 -0.028 0.017 0.001
H18 0.017 -0.020 0.027
H19 -0.004 0.000 -0.005
H20 0.013 0.025 -0.029
H21 0.023 -0.003 0.023
H22 -0.005 -0.028 0.004
H23 -0.008 0.023 0.012
H24 -0.004 0.006 0.034

Forces:
C1 -0.912 0.911 1.125
C2 -1.386 0.605 -0.909
C3 0.539 -0.868 0.354
C4 0.551 1.096 0.925
O5 -1.033 -0.893 -0.642
C6 0.376 0.519 -1.045
O7 0.715 -0.646 -0.183
C8 -0.376 -0.462 -0.584
C9 -0.153 -1.068 1.611
O10 0.044 0.490 -0.003
H11 0.441 0.204 -0.603
H12 0.421 -0.874 -0.531
H13 0.151 -0.092 0.137
H14 0.622 -0.627 1.058
H15 0.196 0.243 -0.396
H16 -0.051 0.018 -0.280
H17 0.174 0.055 -0.188
H18 -0.519 0.255 -0.418
H19 0.766 0.492 0.567
H20 -0.460 -0.500 0.965
H21 -0.374 0.308 0.094
H22 0.397 0.302 -0.076
H23 0.436 0.041 -0.259
H24 -0.560 0.490 -0.716

Work:
C1 0.012
C2 0.013
C3 0.014
C4 0.022
O5 0.014
C6 0.001
O7 0.011
C8 0.004
C9 0.026
O10 0.006
H11 0.007
H12 0.016
H13 0.000
H14 0.033
H15 0.005
H16 0.002
H17 0.002
H18 0.013
H19 0.003
H20 0.023
H21 0.004
H22 0.005
H23 0.003
H24 0.010

Sum of the work: 0.248 eV. Energy above the relaxed shape: 0.250 eV

**C=C[C@H](OC/C=C/CC#N)P(C)C**

Positions:
C1 -0.313 -2.317 -2.546
C2 -0.210 -2.008 -1.254
C3 -0.773 -0.764 -0.646
O4 0.185 -0.080 0.150
C5 1.201 0.524 -0.621
C6 2.182 1.212 0.267
C7 2.017 1.147 1.653
C8 3.096 1.895 2.505
C9 4.165 2.586 1.787
N10 5.000 3.125 1.197
P11 -2.179 -1.154 0.515
C12 -2.758 0.567 0.781
C13 -3.407 -1.690 -0.741
H14 -0.801 -1.646 -3.243
H15 0.077 -3.244 -2.939
H16 0.284 -2.683 -0.563
H17 -1.142 -0.097 -1.440
H18 1.718 -0.226 -1.232
H19 0.759 1.250 -1.316
H20 2.988 1.730 -0.240
H21 1.305 0.685 2.087
H22 3.553 1.171 3.181
H23 2.583 2.624 3.136
H24 -2.944 1.083 -0.163
H25 -3.679 0.553 1.363
H26 -2.004 1.115 1.342
H27 -3.138 -2.670 -1.130
H28 -4.382 -1.771 -0.262
H29 -3.481 -0.985 -1.571

Displacements:
C1 0.000 0.000 0.000
C2 0.000 0.000 0.000
C3 0.000 0.000 0.000
O4 0.000 0.000 0.000
C5 0.000 0.000 0.000
C6 0.000 0.000 0.000
C7 -0.096 -0.063 0.059
C8 0.000 0.000 0.000
C9 0.000 0.000 0.000
N10 0.000 0.000 0.000
P11 0.000 0.000 0.000
C12 0.000 0.000 0.000
C13 0.000 0.000 0.000
H14 0.000 0.000 0.000
H15 0.000 0.000 0.000
H16 0.000 0.000 0.000
H17 0.000 0.000 0.000
H18 0.000 0.000 0.000
H19 0.000 0.000 0.000
H20 0.000 0.000 0.000
H21 0.000 0.000 0.000
H22 0.000 0.000 0.000
H23 0.000 0.000 0.000
H24 0.000 0.000 0.000
H25 0.000 0.000 0.000
H26 0.000 0.000 0.000
H27 0.000 0.000 0.000
H28 0.000 0.000 0.000
H29 0.000 0.000 0.000

Forces:
C1 -0.019 0.024 -0.020
C2 0.014 -0.015 0.011
C3 -0.014 0.006 -0.020
O4 0.022 0.018 -0.003
C5 0.076 0.032 -0.219
C6 -1.399 -0.848 2.859
C7 7.541 4.853 -6.075
C8 -1.213 -0.767 0.233
C9 -0.395 -0.274 -0.207
N10 0.035 0.025 0.025
P11 0.007 -0.002 0.006
C12 -0.017 0.013 -0.013
C13 0.025 0.013 -0.019
H14 0.011 -0.011 0.011
H15 0.005 -0.012 0.001
H16 -0.005 0.005 -0.002
H17 0.001 -0.008 0.011
H18 -0.022 -0.012 -0.016
H19 -0.029 -0.008 -0.029
H20 0.027 0.032 0.367
H21 -4.844 -3.147 2.963
H22 0.097 0.063 0.064
H23 0.110 0.041 0.042
H24 0.002 -0.005 0.001
H25 0.005 -0.003 0.000
H26 0.007 0.000 0.012
H27 -0.004 -0.001 0.000
H28 -0.021 -0.007 0.013
H29 -0.002 -0.003 0.005

Work:
C1 0.000
C2 0.000
C3 0.000
O4 0.000
C5 0.000
C6 0.000
C7 0.694
C8 0.000
C9 0.000
N10 0.000
P11 0.000
C12 0.000
C13 0.000
H14 0.000
H15 0.000
H16 0.000
H17 0.000
H18 0.000
H19 0.000
H20 0.000
H21 0.000
H22 0.000
H23 0.000
H24 0.000
H25 0.000
H26 0.000
H27 0.000
H28 0.000
H29 0.000

Sum of the work: 0.694 eV. Energy above the relaxed shape: 0.648 eV

**N[C@](O)(CCO)COC(F)(F)F**

Positions:
N1 -1.031 0.904 -0.944
C2 0.272 0.688 -0.340
O3 0.891 1.889 0.097
C4 1.229 0.094 -1.365
C5 0.808 -1.244 -1.956
O6 -0.358 -1.165 -2.747
C7 0.095 -0.245 0.847
O8 -0.718 0.476 1.794
C9 -1.018 -0.189 2.918
F10 0.288 -0.633 3.732
F11 -1.721 -1.299 2.677
F12 -1.742 0.605 3.686
H13 -0.952 1.640 -1.636
H14 -1.697 1.211 -0.247
H15 0.381 2.233 0.835
H16 1.339 0.826 -2.168
H17 2.205 -0.008 -0.887
H18 1.603 -1.602 -2.609
H19 0.691 -1.993 -1.165
H20 -0.992 -0.639 -2.242
H21 -0.416 -1.161 0.560
H22 1.062 -0.462 1.294

Displacements:
N1 0.000 0.000 0.000
C2 0.000 0.000 0.000
O3 0.000 0.000 0.000
C4 0.000 0.000 0.000
C5 0.000 0.000 0.000
O6 0.000 0.000 0.000
C7 0.000 0.000 0.000
O8 0.000 0.000 0.000
C9 0.000 0.000 0.000
F10 0.218 -0.074 0.136
F11 0.000 0.000 0.000
F12 0.000 0.000 0.000
H13 0.000 0.000 0.000
H14 0.000 0.000 0.000
H15 0.000 0.000 0.000
H16 0.000 0.000 0.000
H17 0.000 0.000 0.000
H18 0.000 0.000 0.000
H19 0.000 0.000 0.000
H20 0.000 0.000 0.000
H21 0.000 0.000 0.000
H22 0.000 0.000 0.000

Forces:
N1 0.007 0.022 -0.037
C2 -0.001 0.033 -0.016
O3 -0.020 -0.029 -0.015
C4 0.025 -0.002 0.001
C5 0.045 -0.010 -0.044
O6 -0.037 0.016 0.025
C7 0.179 -0.130 -0.185
O8 0.395 -0.546 1.132
C9 1.411 -0.401 0.908
F10 -3.889 1.278 -2.432
F11 1.020 0.380 0.541
F12 0.969 -0.650 -0.028
H13 -0.007 -0.018 0.016
H14 -0.031 0.024 0.009
H15 0.013 0.030 0.018
H16 -0.009 -0.011 0.021
H17 -0.006 -0.002 -0.003
H18 -0.016 0.016 0.020
H19 -0.002 -0.012 0.017
H20 0.009 -0.017 -0.024
H21 -0.007 0.019 0.019
H22 -0.049 0.011 0.058

Work:
N1 0.000
C2 0.000
O3 0.000
C4 0.000
C5 0.000
O6 0.000
C7 0.000
O8 0.000
C9 0.000
F10 0.637
F11 0.000
F12 0.000
H13 0.000
H14 0.000
H15 0.000
H16 0.000
H17 0.000
H18 0.000
H19 0.000
H20 0.000
H21 0.000
H22 0.000

Sum of the work: 0.637 eV. Energy above the relaxed shape: 0.830 eV